# Conformers, calculated (isolated molecules, atoms numbered as in the SMILES, hydrogens last, ±0.4 kJ/mol)

## NC[C@H]1CC[C@@H](CC(=O)O)C1=O

conformer: shape | relative energy (kJ/mol)
1: H13-N1-C2-C3 -68°; N1-C2-C3-C4 -47°; C5-C6-C7-C8 62°; C6-C7-C8-O9 4°; C7-C8-O10-H25 -179°; hydrogen bond N1-H···O9 2.16 Å | 0.0
2: H13-N1-C2-C3 72°; N1-C2-C3-C4 68°; C5-C6-C7-C8 63°; C6-C7-C8-O9 3°; C7-C8-O10-H25 -178° | 3.6
3: H13-N1-C2-C3 66°; N1-C2-C3-C4 170°; C5-C6-C7-C8 -73°; C6-C7-C8-O9 -11°; C7-C8-O10-H25 178° | 6.1
4: H13-N1-C2-C3 -172°; N1-C2-C3-C4 67°; C5-C6-C7-C8 -72°; C6-C7-C8-O9 -12°; C7-C8-O10-H25 179° | 6.8
5: H13-N1-C2-C3 -71°; N1-C2-C3-C4 73°; C5-C6-C7-C8 62°; C6-C7-C8-O9 1°; C7-C8-O10-H25 -179° | 7.5

## CC#CCC(=O)C(=O)CC=O

1: C3-C4-C5-O6 -3°; C4-C5-C7-O8 -22°; C5-C7-C9-C10 -68°; C7-C9-C10-O11 -4° | 0.0
2: C3-C4-C5-O6 -3°; C4-C5-C7-O8 -21°; C5-C7-C9-C10 -68°; C7-C9-C10-O11 -4° | 0.0
3: C3-C4-C5-O6 112°; C4-C5-C7-O8 -20°; C5-C7-C9-C10 -68°; C7-C9-C10-O11 -8° | 2.7
4: C3-C4-C5-O6 2°; C4-C5-C7-O8 -4°; C5-C7-C9-C10 174°; C7-C9-C10-O11 127° | 5.6

## NC(=O)CC(=O)c1cccc([N+](=O)[O-])c1

1: H16-N1-C2-O3 170°; N1-C2-C4-C5 67°; C2-C4-C5-O6 -92°; C4-C5-C7-C8 -14°; C10-C11-N12-O13 2° | 0.0
2: H16-N1-C2-O3 167°; N1-C2-C4-C5 26°; C2-C4-C5-O6 -16°; C4-C5-C7-C8 -173°; C10-C11-N12-O13 1°; hydrogen bond N1-H···O6 1.96 Å | 2.9
3: H16-N1-C2-O3 169°; N1-C2-C4-C5 21°; C2-C4-C5-O6 -13°; C4-C5-C7-C8 6°; C10-C11-N12-O13 180°; hydrogen bond N1-H···O6 1.95 Å | 3.9

## Fc1ccc(C(F)F)o1

conformer: shape; relative energy (kJ/mol)
1: C4-C5-C6-F7 120°; 0.0
2: C4-C5-C6-F7 -59°; 2.7